Enthalpies of isomers, computed (isolated molecules, 298.15 K):

C11H11N3O3S (±0.012 eV):

isomer: relative enthalpy (eV)
O/N=C/c1ccc(COC2COC2)c2nnsc12: 0.000
O/N=C\c1ccc(COC2COC2)c2nnsc12: 0.224

C7H13BO3 (±0.009 eV):

CC(C)/C=C/[C@H](C=O)B(O)O: 0.000
CC(C)/C=C\[C@H](C=O)B(O)O: 0.005

C14H15F3O (±0.012 eV):

FC(F)(F)c1ccc(/C=C\OCC2CCC2)cc1: 0.000
FC(F)(F)c1ccc(/C=C/OCC2CCC2)cc1: 0.008

C11H12O3 (±0.01 eV):

C#C[C@H](O)[C@H](O)COc1ccccc1: 0.000
C#C[C@H](O)[C@@H](O)COc1ccccc1: 0.031

C7H8BrN (±0.008 eV):

C#C[C@H](C=C)N/C=C\Br: 0.000
C#C[C@H](C=C)N/C=C/Br: 0.114

C10H16N4O5S (±0.04 eV):

COC(=O)[C@H](CCOc1nnno1)O[C@H]1CCNCS1: 0.000
CO[C@H](CO/C=N/O)c1cc(NN)ccc1S(N)(=O)=O: 0.739